Bonds broken and formed (calculated, isolated molecules, 298.15 K, bond dissociation enthalpies in kcal/mol, ±0.4 kcal/mol)

CCC1CCC1=O + Cl → CCCl + O=C1CCC1
Broken: C-C in CCC1CCC1=O 82.8, Cl-H in Cl 103.0
Formed: C-Cl in CCCl 84.7, C-H in O=C1CCC1 93.5
ΔH = 185.8 - 178.2 = 7.6 kcal/mol

NC1CCC1=O + S → O=C1CCC1S + N
Broken: C-N in NC1CCC1=O 80.6, S-H in S 90.9
Formed: C-S in O=C1CCC1S 67.6, N-H in N 107.2
ΔH = 171.5 - 174.8 = -3.3 kcal/mol